Calculated positions (Å) and forces (eV/Å, ±0.009), distorted molecules. Atoms in the order of the SMILES, hydrogens last

# CC=C=Cc1ccc(N)cc1

Energy above the relaxed shape: 6.741 eV

Positions:
C1 -3.447 0.627 2.353
C2 -2.356 -0.257 2.357
C3 -1.680 -0.890 1.281
C4 -0.951 -1.451 0.321
C5 0.031 -0.731 -0.346
C6 0.626 -1.421 -1.285
C7 1.871 -0.846 -1.864
C8 2.373 0.462 -1.779
N9 3.550 0.958 -2.358
C10 1.831 1.047 -0.557
C11 0.622 0.570 0.078
H12 -4.180 0.243 2.859
H13 -3.154 1.525 2.569
H14 -3.863 0.829 1.121
H15 -1.952 -0.508 3.446
H16 -1.389 -2.272 0.200
H17 0.413 -2.450 -1.577
H18 2.124 -1.143 -2.922
H19 4.058 0.561 -2.893
H20 3.849 1.638 -1.834
H21 1.869 2.002 -0.374
H22 0.144 0.864 0.895

Forces:
C1 -0.772 -0.671 -8.673
C2 5.994 -4.886 -1.220
C3 -2.242 2.933 4.350
C4 -1.078 7.162 4.618
C5 1.799 2.310 1.355
C6 5.356 0.060 -3.755
C7 -1.177 -0.162 -4.200
C8 -0.441 -1.929 3.901
N9 -11.647 2.700 6.095
C10 -3.666 -3.750 -1.054
C11 2.544 -4.415 -5.210
H12 -4.451 -1.511 3.013
H13 1.262 5.169 1.938
H14 1.021 -0.852 3.482
H15 -0.566 0.384 -2.393
H16 -2.235 -7.394 -2.587
H17 -0.297 0.457 0.080
H18 0.067 -1.185 1.230
H19 7.709 -6.657 -8.379
H20 2.568 4.445 2.790
H21 1.595 5.284 1.281
H22 -1.345 2.506 3.339

# CO[C@@H](C[S@@](C)=O)OC(C)=O

Energy above the relaxed shape: 0.506 eV

Positions:
C1 0.214 2.070 -1.634
O2 -0.594 1.167 -1.013
C3 -0.012 0.272 -0.152
C4 -1.021 -0.403 0.717
S5 -1.783 0.852 1.828
C6 -2.699 -0.319 2.759
O7 -0.727 1.414 2.615
O8 0.648 -0.721 -0.862
C9 1.983 -0.635 -1.082
C10 2.505 -1.849 -1.852
O11 2.652 0.309 -0.750
H12 -0.480 2.842 -2.142
H13 0.812 1.595 -2.390
H14 0.792 2.597 -0.917
H15 0.785 0.812 0.469
H16 -0.556 -1.134 1.368
H17 -1.760 -0.850 0.065
H18 -1.950 -0.993 3.248
H19 -3.420 -0.908 2.160
H20 -3.230 0.275 3.528
H21 1.956 -1.958 -2.761
H22 2.333 -2.752 -1.269
H23 3.562 -1.742 -2.042

Forces:
C1 -1.038 2.119 -1.676
O2 -2.410 -1.360 0.881
C3 2.228 2.024 1.383
C4 -0.422 0.660 0.241
S5 -1.943 -0.375 -3.227
C6 0.033 -0.957 1.450
O7 1.934 0.623 1.771
O8 0.539 -1.785 -0.905
C9 0.529 0.085 -0.439
C10 -0.281 0.431 1.105
O11 -0.101 -0.318 0.032
H12 1.102 -1.278 0.706
H13 0.536 -0.018 -0.356
H14 0.918 0.493 0.524
H15 -1.077 -0.594 -0.554
H16 0.189 -0.173 -0.055
H17 -0.418 -0.164 0.100
H18 -0.770 0.410 -0.217
H19 0.473 0.499 0.154
H20 0.217 -0.492 -0.342
H21 -0.328 0.009 -0.627
H22 -0.026 0.007 0.079
H23 0.118 0.155 -0.027

# CC(=O)[C@@H](Cl)CC[S@](C)=O

Energy above the relaxed shape: 0.673 eV

Positions:
C1 0.389 2.395 1.589
C2 0.519 0.966 1.604
O3 0.136 0.287 2.483
C4 1.064 0.306 0.319
Cl5 2.785 0.438 0.417
C6 0.723 -1.168 0.210
C7 -0.813 -1.418 0.162
S8 -1.806 -0.525 -0.901
C9 -0.993 -0.965 -2.464
O10 -1.577 0.876 -0.632
H11 1.318 2.883 1.266
H12 -0.333 2.709 0.806
H13 0.077 2.843 2.555
H14 0.776 0.832 -0.524
H15 1.180 -1.722 1.086
H16 1.222 -1.554 -0.727
H17 -0.936 -2.528 -0.009
H18 -1.197 -1.208 1.144
H19 -0.959 -2.026 -2.559
H20 -1.564 -0.419 -3.295
H21 0.051 -0.562 -2.445

Forces:
C1 -0.078 3.207 -0.261
C2 0.184 -0.114 -2.654
O3 -0.821 -2.034 2.701
C4 -0.164 -1.081 1.702
Cl5 1.803 0.254 0.053
C6 0.182 -0.557 -0.430
C7 2.267 -2.599 1.169
S8 -1.619 -1.576 -1.916
C9 0.295 2.337 -0.597
O10 0.449 2.299 0.286
H11 -0.039 -0.191 0.176
H12 0.175 -0.454 0.441
H13 0.188 -0.578 -0.559
H14 -0.690 1.064 -1.477
H15 -0.696 0.621 -0.964
H16 -0.535 0.301 0.998
H17 -0.272 1.143 0.010
H18 -0.323 0.066 0.485
H19 -0.234 -0.742 -0.289
H20 0.762 -1.071 1.173
H21 -0.835 -0.291 -0.048